Vibrations (calculated, gas phase, harmonic):

O=S(=O)(Nc1cccs1)c1ccccn1, C9H8N2O2S2:

Frequencies (harmonic, cm-1): 23, 32, 54, 98, 123, 164, 239, 258, 296, 326, 370, 403, 413, 471, 499, 534, 559, 569, 616, 626, 634, 705, 748, 751, 756, 782, 796, 842, 869, 891, 921, 922, 988, 1009, 1021, 1056, 1062, 1101, 1108, 1152, 1166, 1176, 1222, 1268, 1285, 1319, 1375, 1406, 1452, 1466, 1480, 1490, 1592, 1616, 1629, 3185, 3200, 3216, 3222, 3229, 3240, 3255, 3564
Zero-point energy: 429.7 kJ/mol
Entropy at 298.15 K (vibrations below 60 cm^-1 counted as 60): 475.3 J/(mol K)
Rotational constants (GHz): 0.705, 0.468, 0.352

O=S(=O)(Nc1ccn[nH]1)[C@]12CCC[C@H]3CCCC[C@H]3[C@@H]1CC2, C16H25N3O2S:

Frequencies (harmonic, cm-1): 21, 39, 60, 74, 85, 146, 156, 161, 190, 201, 215, 250, 277, 281, 291, 303, 317, 325, 346, 365, 384, 399, 422, 442, 447, 491, 504, 509, 552, 579, 585, 632, 647, 669, 689, 699, 760, 767, 778, 795, 819, 838, 845, 864, 884, 886, 888, 896, 925, 931, 935, 951, 982, 992, 1014, 1025, 1043, 1049, 1058, 1068, 1083, 1084, 1108, 1114, 1118, 1121, 1151, 1159, 1167, 1179, 1200, 1216, 1231, 1238, 1248, 1262, 1264, 1275, 1284, 1290, 1297, 1300, 1316, 1328, 1340, 1342, 1354, 1366, 1370, 1378, 1385, 1390, 1393, 1399, 1405, 1408, 1419, 1426, 1467, 1480, 1484, 1490, 1491, 1495, 1498, 1503, 1507, 1508, 1539, 1622, 2999, 3008, 3013, 3018, 3020, 3022, 3023, 3027, 3041, 3057, 3060, 3066, 3068, 3074, 3075, 3078, 3086, 3090, 3100, 3124, 3152, 3254, 3272, 3617, 3654
Zero-point energy: 1072.1 kJ/mol
Entropy at 298.15 K (vibrations below 60 cm^-1 counted as 60): 585.3 J/(mol K)
Rotational constants (GHz): 0.572, 0.179, 0.163

O=S(=O)(Nc1ccn[nH]1)[C@]12CCC[C@H]3CCCC[C@@H]3[C@H]1CC2, C16H25N3O2S:

Frequencies (harmonic, cm-1): 25, 32, 44, 62, 67, 117, 127, 151, 175, 197, 224, 240, 263, 281, 291, 311, 314, 334, 356, 367, 389, 402, 429, 435, 456, 469, 484, 510, 540, 574, 580, 595, 650, 668, 698, 715, 764, 778, 782, 795, 832, 840, 860, 865, 883, 888, 891, 913, 926, 932, 953, 971, 978, 993, 1003, 1032, 1048, 1051, 1057, 1068, 1078, 1087, 1101, 1117, 1122, 1145, 1149, 1163, 1170, 1184, 1204, 1230, 1235, 1247, 1250, 1254, 1276, 1279, 1287, 1289, 1295, 1304, 1316, 1320, 1328, 1331, 1354, 1371, 1379, 1384, 1390, 1394, 1396, 1399, 1404, 1409, 1414, 1415, 1467, 1478, 1481, 1488, 1489, 1493, 1496, 1499, 1504, 1507, 1538, 1621, 2974, 2994, 2998, 3008, 3015, 3018, 3024, 3032, 3036, 3048, 3051, 3059, 3059, 3063, 3066, 3075, 3079, 3081, 3094, 3125, 3156, 3253, 3270, 3594, 3651
Zero-point energy: 1070.8 kJ/mol
Entropy at 298.15 K (vibrations below 60 cm^-1 counted as 60): 593.8 J/(mol K)
Rotational constants (GHz): 0.647, 0.161, 0.155

O=S(=O)(Nc1ccn[nH]1)[C@]12CCC[C@@H]3CCCC[C@H]3[C@H]1CC2, C16H25N3O2S:

Frequencies (harmonic, cm-1): 26, 34, 61, 63, 67, 112, 137, 148, 170, 194, 219, 240, 245, 274, 284, 308, 318, 337, 349, 353, 383, 406, 422, 443, 455, 488, 498, 517, 521, 572, 580, 620, 641, 669, 697, 745, 760, 766, 781, 797, 822, 844, 852, 869, 884, 888, 891, 898, 932, 935, 958, 969, 974, 984, 1014, 1027, 1044, 1048, 1057, 1062, 1081, 1090, 1101, 1115, 1122, 1142, 1150, 1168, 1175, 1191, 1204, 1225, 1237, 1247, 1251, 1265, 1272, 1276, 1287, 1294, 1296, 1313, 1320, 1325, 1329, 1334, 1350, 1371, 1373, 1381, 1389, 1392, 1395, 1396, 1405, 1409, 1410, 1424, 1467, 1477, 1480, 1488, 1490, 1493, 1495, 1501, 1507, 1514, 1537, 1621, 2987, 2996, 3003, 3006, 3012, 3018, 3019, 3024, 3035, 3049, 3053, 3064, 3066, 3069, 3075, 3077, 3078, 3080, 3084, 3132, 3150, 3253, 3270, 3600, 3651
Zero-point energy: 1071.1 kJ/mol
Entropy at 298.15 K (vibrations below 60 cm^-1 counted as 60): 595.1 J/(mol K)
Rotational constants (GHz): 0.628, 0.156, 0.148

O=S(=O)(Nc1ccn[nH]1)[C@]12CCC[C@@H]3CCCC[C@H]3[C@@H]1CC2, C16H25N3O2S:

Frequencies (harmonic, cm-1): 24, 43, 61, 64, 84, 139, 147, 168, 200, 211, 228, 232, 272, 274, 290, 301, 315, 332, 341, 355, 376, 393, 415, 417, 439, 455, 490, 505, 532, 573, 583, 590, 643, 666, 689, 700, 760, 761, 781, 791, 819, 835, 849, 869, 876, 889, 892, 912, 927, 931, 946, 964, 977, 990, 1018, 1036, 1049, 1051, 1059, 1072, 1081, 1098, 1106, 1120, 1122, 1130, 1147, 1162, 1172, 1178, 1209, 1218, 1229, 1239, 1248, 1252, 1267, 1273, 1280, 1286, 1298, 1303, 1316, 1325, 1330, 1333, 1344, 1372, 1376, 1380, 1382, 1388, 1391, 1394, 1396, 1400, 1408, 1426, 1466, 1482, 1486, 1489, 1490, 1493, 1498, 1505, 1506, 1509, 1535, 1625, 2956, 3001, 3012, 3014, 3016, 3023, 3026, 3031, 3034, 3038, 3063, 3067, 3068, 3070, 3073, 3079, 3083, 3090, 3101, 3144, 3160, 3254, 3272, 3625, 3650
Zero-point energy: 1070.8 kJ/mol
Entropy at 298.15 K (vibrations below 60 cm^-1 counted as 60): 588.9 J/(mol K)
Rotational constants (GHz): 0.626, 0.166, 0.157

O=S(=O)(Nc1ccnc(CO)n1)c1nncc2n[nH]cc12, C10H9N7O3S:

Frequencies (harmonic, cm-1): 27, 32, 39, 72, 91, 113, 149, 171, 180, 202, 213, 238, 260, 315, 325, 338, 364, 384, 448, 454, 464, 493, 525, 572, 588, 610, 622, 632, 637, 649, 660, 675, 716, 770, 779, 780, 835, 837, 876, 896, 942, 959, 996, 1000, 1012, 1015, 1039, 1044, 1084, 1105, 1126, 1192, 1204, 1228, 1253, 1269, 1277, 1289, 1292, 1343, 1349, 1403, 1408, 1427, 1460, 1472, 1475, 1479, 1508, 1509, 1511, 1555, 1626, 1638, 1649, 3032, 3075, 3186, 3198, 3218, 3291, 3597, 3649, 3712
Zero-point energy: 557.0 kJ/mol
Entropy at 298.15 K (vibrations below 60 cm^-1 counted as 60): 554.3 J/(mol K)
Rotational constants (GHz): 0.405, 0.294, 0.235